Calculated effects of one substituent (isolated molecules, 298.15 K, machine-learned potential, ±1.9 kJ/mol)

**Bond dissociation enthalpy**

substituent: molecule, product, bond dissociation enthalpy (kJ/mol)
- methylsulfonyl: C=CCCCC(Br)S(C)(=O)=O, C=CC[CH]CC(Br)S(C)(=O)=O + [H], 414.8
- aminomethyl: C=CCCCC(Br)CN, C=CC[CH]CC(Br)CN + [H], 415.3
- trifluoromethoxy: C=CCCCC(Br)OC(F)(F)F, C=CC[CH]CC(Br)OC(F)(F)F + [H], 415.4
- bromo: C=CCCCC(Br)Br, C=CC[CH]CC(Br)Br + [H], 415.4
- methoxy: C=CCCCC(Br)OC, C=CC[CH]CC(Br)OC + [H], 416.1
- H: C=CCCCCBr, C=CC[CH]CCBr + [H], 416.3

substituent: molecule, product, bond dissociation enthalpy (kJ/mol)
- carbamoyl: COc1cccc2ccc(C(N)=O)cc12, COc1cccc2ccc(C(N)=O)[c]c12 + [H], 467.4
- dimethylamino: COc1cccc2ccc(N(C)C)cc12, COc1cccc2ccc(N(C)C)[c]c12 + [H], 472.9
- cyclopropyl: COc1cccc2ccc(C3CC3)cc12, COc1cccc2ccc(C3CC3)[c]c12 + [H], 474.7
- isopropyl: COc1cccc2ccc(C(C)C)cc12, COc1cccc2ccc(C(C)C)[c]c12 + [H], 474.7
- phenyl: COc1cccc2ccc(-c3ccccc3)cc12, COc1cccc2ccc(-c3ccccc3)[c]c12 + [H], 475.2
- ethyl: CCc1ccc2cccc(OC)c2c1, CCc1[c]c2c(OC)cccc2cc1 + [H], 475.5
- H: COc1cccc2ccccc12 (1-methoxynaphthalene), COc1cccc2ccc[c]c12 + [H], 475.6
- aminomethyl: COc1cccc2ccc(CN)cc12, COc1cccc2ccc(CN)[c]c12 + [H], 475.7
- hydroxymethyl: COc1cccc2ccc(CO)cc12, COc1cccc2ccc(CO)[c]c12 + [H], 476.2
- mercapto: COc1cccc2ccc(S)cc12, COc1cccc2ccc(S)[c]c12 + [H], 476.7
- vinyl: C=Cc1ccc2cccc(OC)c2c1, C=Cc1[c]c2c(OC)cccc2cc1 + [H], 477.3
- formyl: COc1cccc2ccc(C=O)cc12, COc1cccc2ccc(C=O)[c]c12 + [H], 478.9
- amino: COc1cccc2ccc(N)cc12, COc1cccc2ccc(N)[c]c12 + [H], 479.4
- methoxycarbonyl: COC(=O)c1ccc2cccc(OC)c2c1, COC(=O)c1[c]c2c(OC)cccc2cc1 + [H], 479.9
- carboxy: COc1cccc2ccc(C(=O)O)cc12, COc1cccc2ccc(C(=O)O)[c]c12 + [H], 480.5
- methylsulfonyl: COc1cccc2ccc(S(C)(=O)=O)cc12, COc1cccc2ccc(S(C)(=O)=O)[c]c12 + [H], 483.2
- cyano: COc1cccc2ccc(C#N)cc12, COc1cccc2ccc(C#N)[c]c12 + [H], 483.3
- acetoxy: COc1cccc2ccc(OC(C)=O)cc12, COc1cccc2ccc(OC(C)=O)[c]c12 + [H], 485.3
- fluoro: COc1cccc2ccc(F)cc12, COc1cccc2ccc(F)[c]c12 + [H], 487.5
- nitro: COc1cccc2ccc([N+](=O)[O-])cc12, COc1cccc2ccc([N+](=O)[O-])[c]c12 + [H], 488.1

**Deprotonation enthalpy**

substituent: molecule, product, deprotonation enthalpy (kJ/mol)
- nitro: O=[N+]([O-])C1CNCCO1, O=[N+]([O-])[C-]1CNCCO1, 1495.6
- formyl: O=CC1CNCCO1, O=C[C-]1CNCCO1, 1516.0
- acetyl: CC(=O)C1CNCCO1, CC(=O)[C-]1CNCCO1, 1527.1
- carboxy: O=C(O)C1CNCCO1, O=C(O)[C-]1CNCCO1, 1534.7
- methylsulfonyl: CS(=O)(=O)C1CNCCO1, CS(=O)(=O)[C-]1CNCCO1, 1543.2
- methoxycarbonyl: COC(=O)C1CNCCO1, COC(=O)[C-]1CNCCO1, 1545.9
- cyano: N#CC1CNCCO1, N#C[C-]1CNCCO1, 1555.4
- carbamoyl: NC(=O)C1CNCCO1, NC(=O)[C-]1CNCCO1, 1566.6